**Computed enthalpies of isomers (isolated molecules, 298.15 K, ±0.9 kJ/mol)**

C8H13NO4S:

isomer: ΔH relative to the lowest isomer listed (kJ/mol)
- CS(=O)(=O)[C@@H]1C[C@@H](C(N)=O)CCC1=O: 0
- CS(=O)(=O)[C@@H]1C[C@H](C(N)=O)CCC1=O: 6

C4H5BrF2:

- FC(F)/C=C/CBr: 0
- FC(F)/C=C\CBr: 9